# Bond strengths, computed (isolated molecules, 298.15 K, from a machine-learned potential, ±0.6 kcal/mol)

## CC(=O)NC1CC(=O)N(NC(C)=O)C1

bond: radicals formed; bond dissociation enthalpy (kcal/mol)
C-C: [CH3] + CC(=O)NN1CC(N[C]=O)CC1=O; 86.7
C-N: C[C]=O + CC(=O)NN1CC([NH])CC1=O; 96.5
C-N: CC([NH])=O + CC(=O)NN1C[CH]CC1=O; 94.9
N-N: CC(=O)NC1C[N]C(=O)C1 + CC([NH])=O; 82.6
C-N: CC(=O)NC1CC(=O)N([NH])C1 + C[C]=O; 76.2
C-C: CC(=O)NC1CC(=O)N(N[C]=O)C1 + [CH3]; 90.5
C-H: [CH2]C(=O)NC1CC(=O)N(NC(C)=O)C1 + [H]; 95.8
N-H: CC(=O)[N]C1CC(=O)N(NC(C)=O)C1 + [H]; 108.0
C-H: CC(=O)N[C]1CC(=O)N(NC(C)=O)C1 + [H]; 93.8
C-H: CC(=O)NC1[CH]C(=O)N(NC(C)=O)C1 + [H]; 96.6
N-H: CC(=O)[N]N1CC(NC(C)=O)CC1=O + [H]; 91.8
C-H: [CH2]C(=O)NN1CC(NC(C)=O)CC1=O + [H]; 96.2
C-H: CC(=O)NC1[CH]N(NC(C)=O)C(=O)C1 + [H]; 92.7

## CC(=O)NC1CC(=O)N(S)C1

C-C: [CH3] + O=[C]NC1CC(=O)N(S)C1; 88.4
C-N: C[C]=O + [NH]C1CC(=O)N(S)C1; 96.0
C-N: CC([NH])=O + O=C1C[CH]CN1S; 93.9
N-S: CC(=O)NC1C[N]C(=O)C1 + [SH]; 70.7
C-H: [CH2]C(=O)NC1CC(=O)N(S)C1 + [H]; 98.7
N-H: CC(=O)[N]C1CC(=O)N(S)C1 + [H]; 107.0
C-H: CC(=O)N[C]1CC(=O)N(S)C1 + [H]; 92.9
C-H: CC(=O)NC1[CH]C(=O)N(S)C1 + [H]; 95.9
S-H: CC(=O)NC1CC(=O)N([S])C1 + [H]; 74.2
C-H: CC(=O)NC1[CH]N(S)C(=O)C1 + [H]; 94.2

## CC(=O)NC1CC(=O)N([N+](=O)[O-])C1

C-C: [CH3] + O=[C]NC1CC(=O)N([N+](=O)[O-])C1; 89.9
C-N: C[C]=O + [NH]C1CC(=O)N([N+](=O)[O-])C1; 96.9
C-N: CC([NH])=O + O=C1C[CH]CN1[N+](=O)[O-]; 94.4
C-H: [CH2]C(=O)NC1CC(=O)N([N+](=O)[O-])C1 + [H]; 98.6
N-H: CC(=O)[N]C1CC(=O)N([N+](=O)[O-])C1 + [H]; 107.9
C-H: CC(=O)N[C]1CC(=O)N([N+](=O)[O-])C1 + [H]; 94.1
C-H: CC(=O)NC1[CH]C(=O)N([N+](=O)[O-])C1 + [H]; 96.3
C-H: CC(=O)NC1[CH]N([N+](=O)[O-])C(=O)C1 + [H]; 96.0
N-N: CC(=O)NC1C[N]C(=O)C1 + O=[N+][O-]; 46.3

## CC(=O)NC1CC(=O)N(c2ccccc2)C1

C-C: [CH3] + O=[C]NC1CC(=O)N(c2ccccc2)C1; 89.2
C-N: C[C]=O + [NH]C1CC(=O)N(c2ccccc2)C1; 97.0
C-N: CC([NH])=O + O=C1C[CH]CN1c1ccccc1; 95.0
C-N: CC(=O)NC1C[N]C(=O)C1 + [c]1ccccc1; 109.6
C-H: [CH2]C(=O)NC1CC(=O)N(c2ccccc2)C1 + [H]; 99.3
N-H: CC(=O)[N]C1CC(=O)N(c2ccccc2)C1 + [H]; 108.0
C-H: CC(=O)N[C]1CC(=O)N(c2ccccc2)C1 + [H]; 93.7
C-H: CC(=O)NC1[CH]C(=O)N(c2ccccc2)C1 + [H]; 96.0
C-H: CC(=O)NC1CC(=O)N(c2[c]cccc2)C1 + [H]; 112.2
C-H: CC(=O)NC1CC(=O)N(c2c[c]ccc2)C1 + [H]; 112.5
C-H: CC(=O)NC1CC(=O)N(c2cc[c]cc2)C1 + [H]; 113.4
C-H: CC(=O)NC1[CH]N(c2ccccc2)C(=O)C1 + [H]; 94.0

## CC(=O)NN1CC(C(C)(C)C)CC1=O

C-C: [CH3] + CC(C)(C)C1CC(=O)N(N[C]=O)C1; 90.1
C-N: C[C]=O + CC(C)(C)C1CC(=O)N([NH])C1; 75.1
N-N: CC([NH])=O + CC(C)(C)C1C[N]C(=O)C1; 82.5
C-C: CC(=O)NN1C[CH]CC1=O + C[C](C)C; 84.9
C-C: C[C](C)C1CC(=O)N(NC(C)=O)C1 + [CH3]; 87.1
C-H: [CH2]C(=O)NN1CC(C(C)(C)C)CC1=O + [H]; 98.7
N-H: CC(=O)[N]N1CC(C(C)(C)C)CC1=O + [H]; 91.0
C-H: CC(=O)NN1[CH]C(C(C)(C)C)CC1=O + [H]; 94.4
C-H: CC(=O)NN1C[C](C(C)(C)C)CC1=O + [H]; 96.4
C-H: [CH2]C(C)(C)C1CC(=O)N(NC(C)=O)C1 + [H]; 101.5
C-H: CC(=O)NN1CC(C(C)(C)C)[CH]C1=O + [H]; 94.2

## CC(=O)NN1CC(C(C)=O)CC1=O

C-C: [CH3] + CC(=O)C1CC(=O)N(N[C]=O)C1; 90.2
C-N: C[C]=O + CC(=O)C1CC(=O)N([NH])C1; 75.2
N-N: CC([NH])=O + CC(=O)C1C[N]C(=O)C1; 81.6
C-C: CC(=O)NN1C[CH]CC1=O + C[C]=O; 80.8
C-C: CC(=O)NN1CC([C]=O)CC1=O + [CH3]; 84.8
C-H: [CH2]C(=O)NN1CC(C(C)=O)CC1=O + [H]; 98.3
N-H: CC(=O)[N]N1CC(C(C)=O)CC1=O + [H]; 92.8
C-H: CC(=O)NN1[CH]C(C(C)=O)CC1=O + [H]; 93.8
C-H: CC(=O)NN1C[C](C(C)=O)CC1=O + [H]; 88.4
C-H: [CH2]C(=O)C1CC(=O)N(NC(C)=O)C1 + [H]; 95.5
C-H: CC(=O)NN1CC(C(C)=O)[CH]C1=O + [H]; 94.6